# Bond dissociation enthalpies (computed, isolated molecules, 298.15 K, ±0.4 kcal/mol)

## CCNC

bond,radicals formed,bond dissociation enthalpy (kcal/mol)
C-H,[CH2]CNC + [H] (hydrogen atom),101.6
N-H,CC[N]C + [H] (hydrogen atom),93.9
C-H,[CH2]NCC + [H] (hydrogen atom),92.4
C-H,C[CH]NC + [H] (hydrogen atom),91.5
C-N,[CH2]C (ethyl radical) + C[NH],82.1
C-C,[CH3] (methyl radical) + [CH2]NC,82.1
C-N,CC[NH] + [CH3] (methyl radical),81.2

## OCC1CN(S)CCO1

bond,radicals formed,bond dissociation enthalpy (kcal/mol)
O-H,[O]CC1CN(S)CCO1 + [H] (hydrogen atom),106.5
C-H,O[CH]C1CN(S)CCO1 + [H] (hydrogen atom),97.6
C-H,OCC1CN(S)C[CH]O1 + [H] (hydrogen atom),97.6
C-H,OC[C]1CN(S)CCO1 + [H] (hydrogen atom),96.9
C-H,OCC1CN(S)[CH]CO1 + [H] (hydrogen atom),96.5
C-O,[OH] (hydroxyl radical) + [CH2]C1CN(S)CCO1,95.9
C-H,OCC1[CH]N(S)CCO1 + [H] (hydrogen atom),94.6
C-C,[CH2]O + SN1C[CH]OCC1,87.1
S-H,OCC1CN([S])CCO1 + [H] (hydrogen atom),71.0
N-S,OCC1C[N]CCO1 + [SH] (sulfanyl radical),62.4